Enthalpies of isomers, computed (gas phase, 298.15 K)

C16H23BCl2N2O2 (±1.4 kJ/mol):

isomer: enthalpy above the lowest of these (kJ/mol)
- CC[C@H]1CC[C@](/C=C(\Cl)c2ccc(NC)nc2)(B(O)O)C[C@H]1Cl: 0
- CC[C@H]1CC[C@](/C=C(/Cl)c2ccc(NC)nc2)(B(O)O)C[C@@H]1Cl: 12
- CC[C@H]1CC[C@](/C=C(/Cl)c2ccc(NC)nc2)(B(O)O)C[C@H]1Cl: 23

C8H9BClF3N6O5 (±1.4 kJ/mol):

- CC(=O)N([C@H](OB(O)c1nnnn1C#N)OC(F)(F)F)[C@@H](Cl)CO: 0
- CC(=O)N([C@H](OB(O)c1nnnn1C#N)OC(F)(F)F)[C@H](Cl)CO: 7

C11H12O2 (±2 kJ/mol):

- O=C(O)/C=C/CCc1ccccc1: 0
- C=Cc1c(OC)cccc1C(C)=O: 118
- O[C@H](/C=C/[C@@H]1CO1)c1ccccc1: 205

C13H14N8O (±1.3 kJ/mol):

- CNc1cn([C@H](/C=C/c2ccccc2)Oc2nnn[nH]2)nn1: 0
- CNc1cn([C@H](/C=C\c2ccccc2)Oc2nnn[nH]2)nn1: 11

C9H13ClO (±0.9 kJ/mol):

- C=CO[C@H](/C=C/C(=C)C)CCl: 0
- C=CO[C@H](/C=C\C(=C)C)CCl: 12

C9H8N6O3 (±1.2 kJ/mol):

- COC(=O)c1nncc2nc(/C=N/O)c(N)nc12: 0
- COC(=O)c1nncc2nc(/C=N\O)c(N)nc12: 24

C15H14N4OS (±4 kJ/mol):

- CCc1c(C#N)cnc2nc(CSc3ccc(C)[nH]3)oc12: 0
- C=Cc1nccnc1Cc1coc(CCc2cnsc2)n1: 100

C11H16BNO4 (±1.1 kJ/mol):

- COC(=O)[C@H]1Cc2cc[nH]c2C[C@@]1(C)B(O)O: 0
- COC(=O)[C@H]1Cc2cc[nH]c2C[C@]1(C)B(O)O: 14